A relaxed molecule, calculated positions (Å). Atoms in no particular order

atom x y z
H1 -0.093 1.683 -0.446
H2 1.687 0.231 -1.379
H3 0.207 0.433 1.982
O4 -1.907 -2.388 -0.290
H5 -1.373 1.083 1.489
H6 3.087 0.618 0.482
C7 1.379 0.146 -0.333
C8 -0.573 0.389 1.229
O9 -1.111 -0.945 1.226
H10 -1.905 0.311 -1.285
C11 -0.050 0.627 -0.187
H12 1.446 -0.909 -0.042
C13 -1.407 -1.331 -0.040
O14 2.191 0.955 0.502
H15 -0.575 -0.667 -1.905
C16 -1.003 -0.234 -1.004

Bonds of each atom but hydrogen, with their lengths:
O4: C13 1.196
C7: H2 1.094, C11 1.515, H12 1.096, O14 1.418
C8: H3 1.085, H5 1.091, O9 1.438, C11 1.528
O9: C8 1.438, C13 1.356
C11: H1 1.088, C7 1.515, C8 1.528, C16 1.522
C13: O4 1.196, O9 1.356, C16 1.515
O14: H6 0.957, C7 1.418
C16: H10 1.091, C11 1.522, C13 1.515, H15 1.087

Double bond: O4=C13

SMILES: O=C1C[C@H](CO)CO1

Atoms in the order of the SMILES: O4, C13, C16, C11, C7, O14, C8, O9